Computed conformers of C=C(C)C1=C[C@@H]([Si](C)(C)C)C1 (isolated molecules, atoms numbered as in the SMILES, hydrogens last, ±0.4 kJ/mol)

conformer	shape	energy above the lowest (kJ/mol)
1	C1-C2-C4-C5 180°; C5-C6-Si7-C8 48°	0.00
2	C1-C2-C4-C5 -4°; C5-C6-Si7-C8 -71°	12.72